# Bond dissociation enthalpies (computed, gas phase, 298.15 K, machine-learned potential, ±2 kJ/mol)

## C=C(C)CNC(=O)C(N)P(C)C

bond: radicals formed, bond dissociation enthalpy (kJ/mol)
- C-P: C=C(C)CNC(=O)[CH]N + C[P]C, 256.1
- C-P: C=C(C)CNC(=O)C(N)[P]C + [CH3], 319.7
- C-C: C=C(C)CN[C]=O + CP(C)[CH]N, 334.0
- C-N: C=C(C)CNC(=O)[CH]P(C)C + [NH2], 335.8
- C-H: C=C(C)[CH]NC(=O)C(N)P(C)C + [H], 336.2
- C-H: C=C(C)CNC(=O)[C](N)P(C)C + [H], 352.0
- C-N: [CH2]C(=C)C + CP(C)C(N)C([NH])=O, 360.6
- C-H: [CH2]C(=C)CNC(=O)C(N)P(C)C + [H], 373.1
- C-C: C=[C]C + [CH2]NC(=O)C(N)P(C)C, 381.6
- N-H: C=C(C)CNC(=O)C([NH])P(C)C + [H], 409.2
- C-H: [CH2]P(C)C(N)C(=O)NCC(=C)C + [H], 413.9
- C-N: C=C(C)C[NH] + CP(C)C(N)[C]=O, 417.0
- C-C: C=[C]CNC(=O)C(N)P(C)C + [CH3], 421.4
- N-H: C=C(C)C[N]C(=O)C(N)P(C)C + [H], 456.6
- C-H: [CH]=C(C)CNC(=O)C(N)P(C)C + [H], 470.1

## CC(C)(C)c1ncncc1S(=O)(=O)Nc1ccccc1

- N-S: CC(C)(C)c1ncncc1[S](=O)=O + [NH]c1ccccc1, 254.6
- C-C: [CH3] + C[C](C)c1ncncc1S(=O)(=O)Nc1ccccc1, 312.4
- C-S: CC(C)(C)c1[c]cncn1 + O=[S](=O)Nc1ccccc1, 321.7
- C-C: C[C](C)C + O=S(=O)(Nc1ccccc1)c1[c]ncnc1, 380.3
- N-H: CC(C)(C)c1ncncc1S(=O)(=O)[N]c1ccccc1 + [H], 392.6
- C-H: [CH2]C(C)(C)c1ncncc1S(=O)(=O)Nc1ccccc1 + [H], 414.7
- C-H: CC(C)(C)c1ncn[c]c1S(=O)(=O)Nc1ccccc1 + [H], 446.5
- C-N: CC(C)(C)c1ncncc1S([NH])(=O)=O + [c]1ccccc1, 447.3
- C-H: CC(C)(C)c1n[c]ncc1S(=O)(=O)Nc1ccccc1 + [H], 454.0
- C-H: CC(C)(C)c1ncncc1S(=O)(=O)Nc1c[c]ccc1 + [H], 473.1
- C-H: CC(C)(C)c1ncncc1S(=O)(=O)Nc1[c]cccc1 + [H], 474.6
- C-H: CC(C)(C)c1ncncc1S(=O)(=O)Nc1cc[c]cc1 + [H], 475.0

## CC(=O)NC(C)F

- C-C: [CH3] + CC(F)N[C]=O, 371.9
- C-C: CC(=O)N[CH]F + [CH3], 386.0
- C-N: C[C]=O + CC([NH])F, 400.0
- C-H: C[C](F)NC(C)=O + [H], 413.1
- C-H: [CH2]C(=O)NC(C)F + [H], 416.1
- C-N: CC([NH])=O + C[CH]F, 419.7
- C-H: [CH2]C(F)NC(C)=O + [H], 433.0
- N-H: CC(=O)[N]C(C)F + [H], 457.0
- C-F: C[CH]NC(C)=O + [F], 468.4